Reaction thermochemistry, calculated (gas phase, 298.15 K, machine-learned potential, ±0.6 kcal/mol)

| reaction | type | ΔH (kcal/mol) | Gibbs energy of reaction (kcal/mol) |
| --- | --- | --- | --- |
| CC(CCl)CCl + C (methane) -> CC (ethane) + ClCCCCl | exchange of groups with methane | 4.4 | 3.7 |
| CC(CCl)CCl + ClCl (chlorine) -> CC(CCl)C(Cl)Cl + Cl (hydrogen chloride) | chlorination of a saturated carbon | -26.9 | -26.2 |
| CC(CCl)CCl -> C=C(C)CCl + Cl (hydrogen chloride) | loss of hydrogen chloride | 13.9 | 3.0 |
| CC(CCl)CCl + ClCl (chlorine) -> ClCC(CCl)CCl + Cl (hydrogen chloride) | chlorination of a saturated carbon | -27.3 | -26.8 |
| CC(CCl)CCl + O (water) -> CC(CO)CCl + Cl (hydrogen chloride) | exchange of chlorine for hydroxyl | 6.1 | 6.4 |
| CC(CCl)CCl + C (methane) -> CC(C)CCl + CCl (chloromethane) | exchange of groups with methane | 4.6 | 3.2 |
| CC(CCl)C[N+](=O)[O-] + ClCl (chlorine) -> O=[N+]([O-])CC(CCl)CCl + Cl (hydrogen chloride) | chlorination of a saturated carbon | -26.9 | -26.5 |
| CC(CCl)C[N+](=O)[O-] + ClCl (chlorine) -> CC(Cl)(CCl)C[N+](=O)[O-] + Cl (hydrogen chloride) | chlorination of a saturated carbon | -28.8 | -27.8 |
| CC(CCl)C[N+](=O)[O-] + O (water) -> CC(CO)C[N+](=O)[O-] + Cl (hydrogen chloride) | exchange of chlorine for hydroxyl | 4.5 | 5.5 |
| CC(CCl)C[N+](=O)[O-] -> C=C(C)C[N+](=O)[O-] + Cl (hydrogen chloride) | loss of hydrogen chloride | 14.0 | 2.9 |
| CC(CCl)C[N+](=O)[O-] + C (methane) -> CC(C)CCl + C[N+](=O)[O-] (nitromethane) | exchange of groups with methane | 4.0 | 1.1 |
| CC(CCl)C[N+](=O)[O-] + C (methane) -> CC(C)C[N+](=O)[O-] + CCl (chloromethane) | exchange of groups with methane | 3.6 | 2.0 |
| CC(CCl)C[N+](=O)[O-] + 3 [H][H] (hydrogen) -> CC(CN)CCl + 2 O (water) | reduction of the nitro group with hydrogen | -103.5 | -100.2 |
| CC(CF)CC(=O)O + C (methane) -> CC (ethane) + O=C(O)CCCF | exchange of groups with methane | 3.9 | 2.9 |
| CC(CF)CC(=O)O + ClCl (chlorine) -> CC(CC(=O)O)C(F)Cl + Cl (hydrogen chloride) | chlorination of a saturated carbon | -31.4 | -30.7 |
| CC(CF)CC(=O)O -> CC(C)CF + O=C=O (carbon dioxide) | loss of carbon dioxide | -6.3 | -16.8 |
| CC(CF)CC(=O)O + CN (methylamine) -> CNC(=O)CC(C)CF + O (water) | condensation of the acid with methylamine | -6.1 | -5.9 |
| CC(CF)CC(=O)O + ClCl (chlorine) -> O=C(O)CC(CF)CCl + Cl (hydrogen chloride) | chlorination of a saturated carbon | -28.1 | -27.5 |
| CC(CF)CC(=O)O + CO (methanol) -> COC(=O)CC(C)CF + O (water) | esterification with methanol | -4.9 | -3.6 |
| CC(CF)CC(=O)O + C (methane) -> CC(C)CC(=O)O + CF (fluoromethane) | exchange of groups with methane | 6.1 | 4.9 |
| CC(CF)CC(C)(C)C + ClCl (chlorine) -> CC(C)(C)CC(C)(Cl)CF + Cl (hydrogen chloride) | chlorination of a saturated carbon | -30.0 | -28.6 |
| CC(CF)CC(C)(C)C + C (methane) -> CC(C)C (isobutane) + CCC(C)CF | exchange of groups with methane | 3.0 | 0.6 |
| CC(CF)CC(C)(C)C + C (methane) -> CC (ethane) + CC(C)(C)CCCF | exchange of groups with methane | 2.5 | 1.1 |
| CC(CF)CC(C)(C)C + ClCl (chlorine) -> CC(C)(C)CC(CF)CCl + Cl (hydrogen chloride) | chlorination of a saturated carbon | -29.0 | -28.4 |